# Tautomers, computed (gas phase, 298.15 K, ±0.5 kcal/mol)

tautomer A: tautomer B; ΔH (A to B) (kcal/mol); ΔG (A to B) (kcal/mol)
- C#CC=C(O)C(O)CC1CO1: C#CCC(O)C(=O)CC1CO1; -3.8; -3.7
- C#CCC(O)=C(O)CC1CO1: C#CCC(O)C(=O)CC1CO1; -7.7; -7.4
- C#CCC(=O)C(O)CC1CO1: C#CCC(O)C(=O)CC1CO1; 1.5; 2.0
- C#CCC(O)C(O)=CC1CO1: C#CCC(O)C(=O)CC1CO1; -6.3; -5.9
- CC(C)(C)N1CC(C(=N)O)C=C1O: CC(C)(C)N1CC(C(N)=O)CC1=O; -38.2; -38.7
- CC(C)(C)N1CC(C(N)=O)C=C1O: CC(C)(C)N1CC(C(N)=O)CC1=O; -26.5; -27.1
- CC(C)(C)N1CC(C(=N)O)CC1=O: CC(C)(C)N1CC(C(N)=O)CC1=O; -11.9; -12.4
- CC(C)(C)N1CC(=C(N)O)C=C1O: CC(C)(C)N1CC(C(N)=O)CC1=O; -48.7; -48.8
- OC(O)=C1COC(S)C1: O=C(O)C1COC(S)C1; -25.3; -24.5
- CSCCC(C)=C(N)O: CSCCC(C)C(N)=O; -23.8; -23.5
- CSCCC(C)C(=N)O: CSCCC(C)C(N)=O; -13.3; -12.9